# Bonds broken and formed (computed, isolated molecules, 298.15 K, bond dissociation enthalpies in kJ/mol, ±1.8 kJ/mol)

CC(Cl)N(C)C + [H][H] (hydrogen) -> C (methane) + CNC(C)Cl; broken C-N in CC(Cl)N(C)C 346.4, H-H in [H][H] (hydrogen) 435.4; formed C-H in C (methane) 438.0, N-H in CNC(C)Cl 416.3; ΔH 781.8 - 854.3 = -72.5 kJ/mol